**Bonds broken and formed, calculated (isolated molecules, 298.15 K, bond dissociation enthalpies in kcal/mol, from a machine-learned potential, ±0.6 kcal/mol)**

C=Cc1nc2ccc(C(C)=O)cc2[nH]1 + ClCl (chlorine) → CC(=O)c1ccc2nc(Cl)[nH]c2c1 + C=CCl (vinyl chloride)
Broken: C-C in C=Cc1nc2ccc(C(C)=O)cc2[nH]1 122.3, Cl-Cl in ClCl (chlorine) 57.8
Formed: C-Cl in CC(=O)c1ccc2nc(Cl)[nH]c2c1 98.7, C-Cl in C=CCl (vinyl chloride) 94.6
ΔH = 180.1 - 193.3 = -13.2 kcal/mol

C#Cc1ccc2nc(C(=O)OC)[nH]c2c1 + CCl (chloromethane) → COC(C)=O (methyl acetate) + C#Cc1ccc2nc(Cl)[nH]c2c1
Broken: C-C in C#Cc1ccc2nc(C(=O)OC)[nH]c2c1 110.3, C-Cl in CCl (chloromethane) 83.6
Formed: C-C in COC(C)=O (methyl acetate) 94.5, C-Cl in C#Cc1ccc2nc(Cl)[nH]c2c1 98.7
ΔH = 193.9 - 193.2 = 0.7 kcal/mol